Conformers of CC[C@H]1C[C@H](N(C)C)O[C@@]1(Br)N(C)B(O)OC(C)=O, calculated (isolated molecules, atoms numbered as in the SMILES, hydrogens last, from a machine-learned potential, ±0.1 kcal/mol)

conformer	shape	relative energy (kcal/mol)
1	C1-C2-C3-C4 77°; C4-C5-N6-C7 63°; O9-C10-N12-C13 -33°; C10-N12-B14-O15 -12°; N12-B14-O15-H38 -180°; hydrogen bond O15-H···O19 1.85 Å	0.00
2	C1-C2-C3-C4 166°; C4-C5-N6-C7 63°; O9-C10-N12-C13 -174°; C10-N12-B14-O15 5°; N12-B14-O15-H38 -1°; hydrogen bond O15-H···O9 1.84 Å	5.21
3	C1-C2-C3-C4 -55°; C4-C5-N6-C7 -174°; O9-C10-N12-C13 -31°; C10-N12-B14-O15 159°; N12-B14-O15-H38 -9°	11.00